Reaction energies, computed (gas phase, 298.15 K, ±3 kJ/mol)

reaction: type, reaction enthalpy (kJ/mol), ΔG (kJ/mol)
- O=[N+]([O-])c1ccc2ccoc2c1 + O[N+](=O)[O-] ⇌ O=[N+]([O-])c1ccc2cc([N+](=O)[O-])oc2c1 + O: nitration of the aromatic ring with nitric acid, -94.1, -88.9
- O=[N+]([O-])c1ccc2ccoc2c1 + ClCl ⇌ O=[N+]([O-])c1cc(Cl)c2ccoc2c1 + Cl: chlorination of the aromatic ring, -118.1, -116.0
- O=[N+]([O-])c1ccc2ccoc2c1 + O[N+](=O)[O-] ⇌ O=[N+]([O-])c1ccc2c([N+](=O)[O-])coc2c1 + O: nitration of the aromatic ring with nitric acid, -105.8, -100.3
- O=[N+]([O-])c1ccc2ccoc2c1 + 3 [H][H] ⇌ Nc1ccc2ccoc2c1 + 2 O: reduction of the nitro group with hydrogen, -453.8, -440.6
- O=[N+]([O-])c1ccc2ccoc2c1 + ClCl ⇌ O=[N+]([O-])c1ccc2ccoc2c1Cl + Cl: chlorination of the aromatic ring, -85.8, -83.9
- C[Si](C)(C)c1cccnc1-c1ccc(N)cc1 + O[N+](=O)[O-] ⇌ C[Si](C)(C)c1c([N+](=O)[O-])ccnc1-c1ccc(N)cc1 + O: nitration of the aromatic ring with nitric acid, -114.2, -105.9
- C[Si](C)(C)c1cccnc1-c1ccc(N)cc1 + O[N+](=O)[O-] ⇌ C[Si](C)(C)c1cccnc1-c1ccc(N)cc1[N+](=O)[O-] + O: nitration of the aromatic ring with nitric acid, -121.0, -113.0
- C[Si](C)(C)c1cccnc1-c1ccc(N)cc1 + ClCl ⇌ C[Si](C)(CCl)c1cccnc1-c1ccc(N)cc1 + Cl: chlorination of a saturated carbon, -109.5, -106.5
- C[Si](C)(C)c1cccnc1-c1ccc(N)cc1 + ClCl ⇌ C[Si](C)(C)c1cccnc1-c1ccc(N)cc1Cl + Cl: chlorination of the aromatic ring, -122.0, -118.8
- C[Si](C)(C)c1cccnc1-c1ccc(N)cc1 + ClCl ⇌ C[Si](C)(C)c1cccnc1-c1ccc(N)c(Cl)c1 + Cl: chlorination of the aromatic ring, -129.4, -125.5
- C#CCCC(Cl)P(C)C + O ⇌ C#CCCC(O)P(C)C + Cl: exchange of chlorine for hydroxyl, 30.1, 32.8
- C#CCCC(Cl)P(C)C ⇌ C#CCC=CP(C)C + Cl: loss of hydrogen chloride, 63.4, 16.1
- C#CCCC(Cl)P(C)C + ClCl ⇌ C#CC(Cl)CC(Cl)P(C)C + Cl: chlorination of a saturated carbon, -111.8, -109.1
- C#CCCC(Cl)P(C)C + [H][H] ⇌ C=CCCC(Cl)P(C)C: hydrogenation of the C#C bond to C=C, -163.9, -126.8
- C#CCCC(Cl)P(C)C + ClCl ⇌ C#CCC(Cl)C(Cl)P(C)C + Cl: chlorination of a saturated carbon, -118.4, -114.6
- C#CCCC(Cl)P(C)C + C ⇌ C#CC + CCC(Cl)P(C)C: exchange of groups with methane, 11.0, 4.6
- C#CCCC(Cl)P(C)C + C ⇌ C#CCCC + CP(C)CCl: exchange of groups with methane, 21.9, 11.4
- CS(=O)(=O)CC=CC(N)=O + C=CC=C ⇌ CS(=O)(=O)CC1CC=CCC1C(N)=O: Diels-Alder reaction with 1,3-butadiene, -166.7, -101.1
- CS(=O)(=O)CC=CC(N)=O + [H][H] ⇌ CS(=O)(=O)CCCC(N)=O: hydrogenation of the C=C bond, -125.6, -86.2
- CS(=O)(=O)CC=CC(N)=O + Br ⇌ CS(=O)(=O)CC(Br)CC(N)=O: addition of hydrogen bromide to the C=C bond, -64.3, -14.8
- CS(=O)(=O)CC=CC(N)=O + Cl ⇌ CS(=O)(=O)CC(Cl)CC(N)=O: addition of hydrogen chloride to the C=C bond, -56.9, -7.8
- CS(=O)(=O)CC=CC(N)=O + ClCl ⇌ NC(=O)C=CCS(=O)(=O)CCl + Cl: chlorination of a saturated carbon, -92.8, -88.9
- CS(=O)(=O)CC=CC(N)=O + BrBr ⇌ CS(=O)(=O)CC(Br)C(Br)C(N)=O: addition of bromine to the C=C bond, -98.7, -47.4
- CS(=O)(=O)CC=CC(N)=O + Br ⇌ CS(=O)(=O)CCC(Br)C(N)=O: addition of hydrogen bromide to the C=C bond, -59.4, -13.2
- CS(=O)(=O)CC=CC(N)=O + ClCl ⇌ CS(=O)(=O)C(Cl)C=CC(N)=O + Cl: chlorination of a saturated carbon, -98.5, -92.7